## Enthalpies of isomers, calculated (isolated molecules, 298.15 K, ±0.016 eV)

### C11H11NO5

isomer: enthalpy above the lowest of these (eV)
COC(=O)/C=C/c1ncccc1C(=O)OCO: 0.000
COC(=O)/C=C\c1ncccc1C(=O)OCO: 0.198

### C4H7N5O

CC(=O)N(N)c1ncn[nH]1: 0.000
CN[C@@H](C=O)n1cnnn1: 1.588

### C6H10N2O3

C=CCN(C)C(=O)C[N+](=O)[O-]: 4.085
NC(=O)CN(C=O)C[C@@H]1CO1: 1.350
C=CCC(=O)N(C)C[N+](=O)[O-]: 3.884
NC/C=N/OC(=O)C[C@@H]1CO1: 3.674
NCC(=O)CCC(=O)C(N)=O: 0.394
C=C[C@@H]1CN([N+](=O)[O-])CCO1: 5.002
CN(CC=O)C(=O)CC(N)=O: 0.331
C=C[C@@H](N)C(=O)NCC(=O)O: 0.444
O=C[C@@H]1CCC[C@@H]([N+](=O)[O-])N1: 3.495
CC(=O)NC/C=N/CC(=O)O: 0.371
O=C(O)CNC(=O)NC1CC1: 0.457
CC(=O)N[C@@H]1COC(=O)[C@@H]1N: 0.000

### C12H13NO4

COC(=O)[C@@H](O)[C@H](O)Cc1ccc(C#N)cc1: 0.000
COC(=O)[C@@H](O)[C@@H](O)Cc1ccc(C#N)cc1: 0.072